**Conformers (computed, isolated molecules, atoms numbered as in the SMILES, hydrogens last, ±0.4 kJ/mol)**

CP(C)[C@H]1CCN[C@]2(CCN)CCO[C@H]12:

conformer,shape,ΔE (kJ/mol)
1,C1-P2-C4-C5 74°; N7-C8-C9-C10 -38°; C8-C9-C10-N11 -54°; C9-C10-N11-H32 -177°; P2 on C4 axial; C9 on C8 axial; C12 on C8 equatorial; O14 on C15 axial,0.00
2,C1-P2-C4-C5 -79°; N7-C8-C9-C10 -73°; C8-C9-C10-N11 59°; C9-C10-N11-H32 179°; P2 on C4 equatorial; C9 on C8 equatorial; C12 on C8 axial; O14 on C15 equatorial; hydrogen bond N7-H···N11 2.20 Å,1.52
3,C1-P2-C4-C5 75°; N7-C8-C9-C10 -63°; C8-C9-C10-N11 -178°; C9-C10-N11-H32 -178°; P2 on C4 axial; C9 on C8 axial; C12 on C8 equatorial; O14 on C15 axial,3.01
4,C1-P2-C4-C5 62°; N7-C8-C9-C10 -57°; C8-C9-C10-N11 179°; C9-C10-N11-H32 -60°; P2 on C4 equatorial; C9 on C8 equatorial; C12 on C8 axial; O14 on C15 equatorial,4.97
5,C1-P2-C4-C5 59°; N7-C8-C9-C10 -174°; C8-C9-C10-N11 -73°; C9-C10-N11-H32 -175°; P2 on C4 axial; C9 on C8 axial; C12 on C8 equatorial; O14 on C15 axial,5.19

CP(C)[C@H]1CCN[C@]2(CCN)CCO[C@@H]12:

conformer,shape,ΔE (kJ/mol)
1,C1-P2-C4-C5 74°; N7-C8-C9-C10 -44°; C8-C9-C10-N11 -63°; C9-C10-N11-H32 74°; P2 on C4 axial; C9 on C8 axial; C12 on C8 equatorial; O14 on C15 equatorial,0.00
2,C1-P2-C4-C5 62°; N7-C8-C9-C10 -173°; C8-C9-C10-N11 -176°; C9-C10-N11-H32 -53°,5.18
3,C1-P2-C4-C5 61°; N7-C8-C9-C10 -66°; C8-C9-C10-N11 -90°; C9-C10-N11-H32 -66°,7.56
4,C1-P2-C4-C5 159°; N7-C8-C9-C10 -64°; C8-C9-C10-N11 174°; C9-C10-N11-H32 59°,7.72
5,C1-P2-C4-C5 60°; N7-C8-C9-C10 -63°; C8-C9-C10-N11 178°; C9-C10-N11-H32 -177°,9.13

CP(C)[C@H]1CCN[C@@]2(CCN)CCO[C@H]12:

conformer,shape,ΔE (kJ/mol)
1,C1-P2-C4-C5 62°; N7-C8-C9-C10 60°; C8-C9-C10-N11 -74°; C9-C10-N11-H32 -66°; P2 on C4 equatorial; C9 on C8 axial; C12 on C8 equatorial; O14 on C15 equatorial; hydrogen bond N11-H···N7 2.29 Å,0.00
2,C1-P2-C4-C5 168°; N7-C8-C9-C10 52°; C8-C9-C10-N11 180°; C9-C10-N11-H32 177°; P2 on C4 equatorial; C9 on C8 axial; C12 on C8 equatorial; O14 on C15 equatorial,3.28
3,C1-P2-C4-C5 171°; N7-C8-C9-C10 177°; C8-C9-C10-N11 80°; C9-C10-N11-H32 164°; P2 on C4 equatorial; C9 on C8 axial; C12 on C8 equatorial; O14 on C15 equatorial; hydrogen bond N11-H···O14 2.10 Å,4.46
4,C1-P2-C4-C5 163°; N7-C8-C9-C10 -178°; C8-C9-C10-N11 -171°; C9-C10-N11-H32 -65°; P2 on C4 equatorial; C9 on C8 axial; C12 on C8 equatorial; O14 on C15 equatorial,5.77
5,C1-P2-C4-C5 -89°; N7-C8-C9-C10 45°; C8-C9-C10-N11 63°; C9-C10-N11-H32 170°; P2 on C4 equatorial; C9 on C8 axial; C12 on C8 equatorial; O14 on C15 equatorial,7.41

N[C@@]12CCC[C@]1(N[C@H]1CCNC1)CCC2:

conformer,shape,ΔE (kJ/mol)
1,H16-N1-C2-C3 -58°; C5-C6-N7-C8 -65°; C6-N7-C8-C9 156°,0.00
2,H16-N1-C2-C3 76°; C5-C6-N7-C8 -61°; C6-N7-C8-C9 97°,2.31
3,H16-N1-C2-C3 165°; C5-C6-N7-C8 -56°; C6-N7-C8-C9 166°,5.49
4,H16-N1-C2-C3 -32°; C5-C6-N7-C8 -43°; C6-N7-C8-C9 168°; hydrogen bond N7-H···N1 2.18 Å,6.81
5,H16-N1-C2-C3 52°; C5-C6-N7-C8 -74°; C6-N7-C8-C9 155°,7.40